Tautomeric equilibria, computed (gas phase, 298.15 K, machine-learned potential, ±0.6 kcal/mol):

tautomer A	tautomer B	ΔH (A to B) (kcal/mol)	ΔG (A to B) (kcal/mol)
O=C1NC([N+](=O)[O-])C1c1ccc([N+](=O)[O-])cc1	O=[N+]([O-])c1ccc(C2=C(O)NC2=[N+]([O-])O)cc1	40.9	40.7
O=C1NC([N+](=O)[O-])C1c1ccc([N+](=O)[O-])cc1	O=[N+]([O-])c1ccc(C2=C(O)NC2[N+](=O)[O-])cc1	23.5	23.7
O=C1NC([N+](=O)[O-])C1c1ccc([N+](=O)[O-])cc1	O=C1NC(=[N+]([O-])O)C1c1ccc([N+](=O)[O-])cc1	16.1	16.0
O=C1NC([N+](=O)[O-])C1c1ccc([N+](=O)[O-])cc1	O=[N+]([O-])c1ccc(C2C(O)=NC2[N+](=O)[O-])cc1	16.2	16.4
CC(=O)N1CCC(C(N)=O)CC1=O	C=C(O)N1CCC(=C(N)O)CC1=O	39.5	40.5
CC(=O)N1CCC(C(N)=O)CC1=O	CC(=O)N1CCC(=C(N)O)C=C1O	32.2	33.2
CC(=O)N1CCC(C(N)=O)CC1=O	CC(=O)N1CCC(=C(N)O)CC1=O	22.2	22.3
CC(=O)N1CCC(C(N)=O)CC1=O	CC(=O)N1CCC(C(=N)O)CC1=O	12.0	12.7
C=C(C)C1C=CC=CC1=O	C=C(C)c1ccccc1O	-22.2	-21.5
C=C(C)C1C=CC=CC1=O	C=C(C)C1=CC=CCC1=O	-3.3	-3.4